## Tautomeric equilibria (computed, isolated molecules, 298.15 K, ±0.014 to 0.03 eV)

| tautomer A | tautomer B | ΔH (A to B) (eV) | ΔG (A to B) (eV) |
| --- | --- | --- | --- |
| Cc1c[nH]c(Cl)n1 | Cc1cnc(Cl)[nH]1 | 0.023 | 0.023 |
| CC1CCC(C=O)CC1 | CC1CCC(=CO)CC1 | 0.341 | 0.347 |
| CS(=O)(=O)C(NC(=O)c1ccccc1)C(N)=O | CS(=O)(=O)C(N=C(O)c1ccccc1)C(=N)O | 1.073 | 1.100 |
| CS(=O)(=O)C(NC(=O)c1ccccc1)C(N)=O | CS(=O)(=O)C(N=C(O)c1ccccc1)C(N)=O | 0.519 | 0.534 |
| CS(=O)(=O)C(NC(=O)c1ccccc1)C(N)=O | CS(=O)(=O)C(NC(=O)c1ccccc1)=C(N)O | 0.553 | 0.566 |
| CS(=O)(=O)C(NC(=O)c1ccccc1)C(N)=O | CS(=O)(=O)C(NC(=O)c1ccccc1)C(=N)O | 0.698 | 0.701 |
| COC(C)(O)CC(=O)O | COC(C)(O)C=C(O)O | 0.988 | 0.985 |
| CC#CC(=S)Cc1ccc([N+](=O)[O-])cc1 | CC#CC(S)=Cc1ccc([N+](=O)[O-])cc1 | -0.083 | -0.102 |
| NCC1CCC(c2ccccc2)C1=O | NCC1=C(O)C(c2ccccc2)CC1 | 0.284 | 0.279 |
| NCC1CCC(c2ccccc2)C1=O | NCC1CCC(c2ccccc2)=C1O | 0.096 | 0.113 |
| COC(=O)C1CCC(OC)CC1 | COC(O)=C1CCC(OC)CC1 | 1.217 | 1.196 |
| CN(C)c1cc(C(=O)O)[nH]n1 | CN(C)C1=CC(C(=O)O)N=N1 | 1.270 | 1.269 |
| CN(C)c1cc(C(=O)O)[nH]n1 | CN(C)c1cc(C(=O)O)n[nH]1 | 0.119 | 0.123 |
| CN(C)c1cc(C(=O)O)[nH]n1 | CN(C)C1=CC(=C(O)O)N=N1 | 1.342 | 1.357 |